# Bonds broken and formed, computed (isolated molecules, 298.15 K, bond dissociation enthalpies in kJ/mol, ±3 kJ/mol)

C=CC(C#N)OC=COc1ccccc1 + O → C=CC(O)C#N + OC=COc1ccccc1: ΔH 0 kJ/mol
  broken: C-O in C=CC(C#N)OC=COc1ccccc1 142, O-H in O 496
  formed: C-O in C=CC(O)C#N 304, O-H in OC=COc1ccccc1 334

C=CC(C=C)OC=CCc1ccccc1 + OO → C=CC(O)C=C + OOC=CCc1ccccc1: ΔH -4 kJ/mol
  broken: C-O in C=CC(C=C)OC=CCc1ccccc1 156, O-O in OO 210
  formed: C-O in C=CC(O)C=C 295, O-O in OOC=CCc1ccccc1 75

C=CC(CC)OC=CC#N + [H][H] → C=CCCC + N#CC=CO: ΔH -66 kJ/mol
  broken: C-O in C=CC(CC)OC=CC#N 222, H-H in [H][H] 435
  formed: C-H in C=CCCC 358, O-H in N#CC=CO 365